## Geometry, computed (gas phase, Å, at the energy minimum)

27
C8H15FO2S
H 1.9874 2.4568 -0.3277
H 0.2072 0.6884 -1.0333
H 0.7916 -0.3676 1.7365
C 1.1006 2.1554 0.2257
C 0.0505 -0.0564 1.0005
C 0.7966 0.6917 -0.1063
H 0.9514 -2.4658 -0.1510
C -0.0225 -2.1473 -0.5110
C -2.0990 -0.8218 0.1062
H 0.1126 -1.5984 -1.4411
H 1.3298 2.2549 1.2918
H -0.6383 -3.0227 -0.7113
O 0.0674 3.0319 -0.1707
H 1.8557 -0.2402 -2.3487
C 2.5501 0.1241 -1.5854
F -0.9004 -2.1027 1.6569
S -1.1966 0.9776 1.8572
H -2.7460 -1.6741 -0.0986
H -0.6961 2.8090 0.3740
O 2.0039 -0.0309 -0.2930
H -3.4036 0.7220 0.9319
H -3.0028 -0.5914 2.0564
H 3.4607 -0.4668 -1.6182
H 2.7937 1.1653 -1.8076
C -2.6283 0.0295 1.2474
H -2.0075 -0.2263 -0.8037
C -0.7181 -1.2941 0.5228

Structure: CO[C@H](CO)[C@H]1SCC[C@]1(C)F

27
C8H15FO2S
C 1.7705 2.4859 0.1366
H 1.5889 3.4523 0.5983
H -2.4104 -1.7416 1.0672
C -0.6230 -0.1345 -0.3668
H -0.5813 1.3765 1.9794
C 0.6122 0.6541 -0.7854
H 1.0333 -0.9829 -2.7648
C 0.7184 0.8643 -2.2995
H -2.1954 0.6715 1.8353
C -1.1527 0.4577 2.0662
H 2.3471 1.8566 0.8193
H 1.2501 1.7973 -2.4742
H 2.3482 2.6333 -0.7789
H -1.4485 -3.6188 -0.1701
S -0.8523 -1.6484 -1.3800
O 1.4650 -0.1425 -2.9513
H -1.0900 0.0800 3.0856
H 0.1998 -3.1013 0.2420
O 0.5076 1.9080 -0.1257
C -0.6172 -0.5811 1.1091
H -1.4930 0.5015 -0.5349
H 1.5110 0.1271 -0.4554
C -1.3404 -1.9130 1.1929
H -0.2812 0.9703 -2.7362
H -1.1668 -2.3691 2.1675
F 0.7159 -0.8396 1.4728
C -0.8157 -2.7635 0.0510

Structure: CO[C@H](CO)[C@H]1SCC[C@@]1(C)F

27
C8H15FO2S
H 0.3866 2.2886 2.1249
H 0.4685 0.6883 -1.2673
H -1.0562 -0.9887 2.8218
H -0.0071 -1.6595 0.6128
C -0.4332 -0.5733 -3.0746
S -1.9910 -0.4590 -0.0212
H 2.5156 0.0860 -0.0062
H 2.2233 -1.6222 -0.3355
H 1.1692 1.8714 0.5985
C -0.2032 -0.6298 0.3076
H -1.0712 0.7122 3.3126
C -1.1113 0.0375 2.4579
H -1.3387 -0.0519 -2.7603
F 1.2294 -0.1919 2.1549
C -2.3686 0.2369 1.6276
H -0.5791 2.1209 0.6473
H -2.6187 1.2909 1.5245
O 2.8097 -0.4367 -1.9356
C 0.6136 -0.3458 -0.9432
H -0.6955 -1.3471 -3.7905
C 2.0963 -0.6090 -0.7289
H 0.2474 0.1410 -3.5447
C 0.2738 1.7282 1.1988
H -3.2253 -0.2855 2.0439
C 0.0663 0.2644 1.5235
H 2.4071 -1.0396 -2.5666
O 0.1923 -1.2263 -1.9821

Structure: CO[C@H](CO)[C@@H]1SCC[C@@]1(C)F

13
C3H6FNO2
C 0.7818 1.6007 -0.0704
H 0.9316 -1.1451 -0.6028
H -1.0781 0.7694 0.6575
N -0.9428 -1.8049 0.0249
F 0.4840 0.0227 1.6580
H 0.8127 2.3956 0.6701
H 1.7996 1.2689 -0.2688
H -0.4704 -0.4306 -1.4566
C -0.0546 0.4604 0.4532
O -0.4720 -2.9267 0.0937
C -0.0583 -0.7156 -0.4913
H 0.3517 1.9976 -0.9889
O -2.0852 -1.4924 0.3214

Structure: C[C@H](F)C[N+](=O)[O-]

28
C8H15BrO3S
H 2.7072 -0.4869 -0.5204
C 0.4786 -0.8824 -0.4380
H 1.5027 -3.1318 0.7211
H 0.0596 -1.7475 -0.9490
C -1.6403 2.8345 -0.8005
H 1.9130 -0.6803 -2.0902
C 1.1993 1.0997 -1.0283
C -0.1933 0.4615 -0.8824
H 1.6689 -2.5228 2.3651
H -3.1204 2.0646 -1.7439
C 1.7849 -0.3249 -1.0700
H 1.3554 1.7433 -1.8903
H -2.1852 3.4764 -0.1022
H 0.8222 -0.2833 1.5991
H 1.4811 1.6248 -0.1171
C 0.5763 -1.2002 1.0530
H -1.5592 -0.9608 1.4991
H -0.6361 -1.8724 2.7076
O -2.3286 2.5599 -1.9818
C -0.7472 -1.6614 1.6485
Br -1.3961 -3.3333 0.8664
C 1.6691 -2.2332 1.3145
H -0.6825 3.2879 -1.0452
H 2.6564 -1.8433 1.0787
H -0.6983 0.3420 -1.8405
O -2.6076 0.6312 0.1368
O -0.7315 1.7056 1.3766
S -1.3486 1.3331 0.1333

Structure: C[C@H](CBr)[C@@H]1CC[C@@H]1S(=O)(=O)CO

19
C7H6BN3O2
B 0.4255 -2.2884 0.3493
C 0.9864 2.6398 1.3957
C -1.1239 1.5465 -1.2561
C -0.9883 -0.8755 -1.2616
C -0.1128 -0.9097 -0.2007
H -1.3004 -1.8099 -1.7071
N 1.1344 0.3648 1.4065
H -1.4899 2.4885 -1.6376
H 1.5102 -1.5074 1.7210
H 0.3477 -4.2021 0.1144
C -1.4915 0.3418 -1.7893
N 1.4966 1.4988 1.9292
O -0.0258 -3.4108 -0.2789
C 0.2707 0.3482 0.3561
N 0.1517 2.7413 0.3887
H 1.3237 3.5482 1.8735
H -2.1753 0.3101 -2.6259
O 1.2888 -2.3903 1.3839
C -0.2277 1.5659 -0.1612

Structure: OB(O)c1cccc2ncnnc12